Reaction enthalpies from bond strengths (computed, gas phase, 298.15 K, bond dissociation enthalpies in kcal/mol, machine-learned potential, ±0.5 kcal/mol)

CC(=O)COC(=O)CN + hydrogen chloride (Cl) -> CC(=O)C(Cl)OC(=O)CN + hydrogen ([H][H]); broken C-H in CC(=O)COC(=O)CN 89.3, Cl-H in hydrogen chloride (Cl) 103.0; formed C-Cl in CC(=O)C(Cl)OC(=O)CN 71.2, H-H in hydrogen ([H][H]) 104.1; ΔH 192.3 - 175.3 = 17.0 kcal/mol

CC(C)CC(=O)OCF + hydrogen ([H][H]) -> COC(=O)CC(C)C + hydrogen fluoride (F); broken C-F in CC(C)CC(=O)OCF 115.0, H-H in hydrogen ([H][H]) 104.1; formed C-H in COC(=O)CC(C)C 99.3, F-H in hydrogen fluoride (F) 136.3; ΔH 219.1 - 235.6 = -16.5 kcal/mol

CC(C)CC(=O)OCN + hydrogen peroxide (OO) -> NCOC(=O)CO + 2-propanol (CC(C)O); broken C-C in CC(C)CC(=O)OCN 84.7, O-O in hydrogen peroxide (OO) 50.1; formed C-O in NCOC(=O)CO 91.2, C-O in 2-propanol (CC(C)O) 95.4; ΔH 134.8 - 186.6 = -51.8 kcal/mol

CC(C)COC(=O)CS + hydrogen sulfide (S) -> O=C(CS)OCS + propane (CCC); broken C-C in CC(C)COC(=O)CS 88.9, S-H in hydrogen sulfide (S) 90.9; formed C-S in O=C(CS)OCS 74.7, C-H in propane (CCC) 98.4; ΔH 179.8 - 173.1 = 6.7 kcal/mol

CCC(=O)OCBr + methane (C) -> 2-butanone (CCC(C)=O) + OCBr; broken C-O in CCC(=O)OCBr 94.7, C-H in methane (C) 104.7; formed C-C in 2-butanone (CCC(C)=O) 84.4, O-H in OCBr 105.0; ΔH 199.4 - 189.4 = 10.0 kcal/mol